Computed isomers (gas phase, 298.15 K)

C19H37N3 (±1.3 kJ/mol):

isomer	enthalpy above the lowest of these (kJ/mol)
C1CC[C@@H](CCC[C@@H]2CC[C@H]3CCCC[C@H]3NCN2)CNC1	0.0
C1CC[C@@H](CCC[C@H]2CC[C@@H]3CCCC[C@@H]3NCN2)CNC1	6.9
C1CC[C@@H](CCC[C@@H]2CC[C@H]3CCCC[C@@H]3NCN2)CNC1	27.0
C1CC[C@@H](CCC[C@@H]2CC[C@@H]3CCCC[C@@H]3NCN2)CNC1	37.3

C7H7F3O4 (±1 kJ/mol):

isomer	enthalpy above the lowest of these (kJ/mol)
O=C(O)CC(=O)/C=C/[C@@H](O)C(F)(F)F	0.0
O=C(O)CC(=O)/C=C\[C@@H](O)C(F)(F)F	3.3

C5H8ClNO3 (±1.9 kJ/mol):

isomer	enthalpy above the lowest of these (kJ/mol)
COC(=O)C[C@@H](Cl)C(N)=O	0.0
O=CN(CCl)CCC(=O)O	5.5
N=C(CCC(=O)O)OCCl	54.0
COC(=O)CC(=N)OCCl	102.2
CC(=O)O[C@@H](CCCl)N=O	257.2

C9H20O2S4Si (±1.1 kJ/mol):

isomer	enthalpy above the lowest of these (kJ/mol)
C[Si](C)(C)[C@@H]1CCSS[C@](S)(S(C)(=O)=O)C1	0.0
C[Si](C)(C)[C@@H]1CCSS[C@@](S)(S(C)(=O)=O)C1	13.0

C14H23FN2O3 (±1.3 kJ/mol):

isomer	enthalpy above the lowest of these (kJ/mol)
CC(C)(C)[C@@H]1[C@@H](/C=C\F)CO[C@@H]2CNCC[C@@]21[N+](=O)[O-]	0.0
CC(C)(C)[C@@H]1[C@@H](/C=C/F)CO[C@H]2CNCC[C@]21[N+](=O)[O-]	7.0
CC(C)(C)[C@@H]1[C@@H](/C=C\F)CO[C@H]2CNCC[C@@]21[N+](=O)[O-]	9.5
CC(C)(C)[C@@H]1[C@@H](/C=C/F)CO[C@@H]2CNCC[C@]21[N+](=O)[O-]	14.4

C8H16O2S (±2 kJ/mol):

isomer	enthalpy above the lowest of these (kJ/mol)
CC(=O)OCSCC(C)(C)C	0.0
CC(C)(C)CC(=O)C[C@@H](O)S	29.8
C[S@@](=O)CC(=O)CC(C)(C)C	94.9
CCOC[C@@H]1CC[C@@H](SC)O1	113.9

C16H17N5OS (±1.4 kJ/mol):

isomer	enthalpy above the lowest of these (kJ/mol)
CS/C(N)=C/c1c(CO)c(Nc2cc[nH]c2)nc2ncccc12	0.0
CS/C(N)=C\c1c(CO)c(Nc2cc[nH]c2)nc2ncccc12	9.8

C13H14O (±1 kJ/mol):

isomer	enthalpy above the lowest of these (kJ/mol)
O/C=C/C=C/C=C/Cc1ccccc1	0.0
O/C=C/C=C\C=C\Cc1ccccc1	3.3
O/C=C/C=C/C=C\Cc1ccccc1	4.5
O/C=C/C=C\C=C/Cc1ccccc1	10.2